## Calculated conformers (isolated molecules, atoms numbered as in the SMILES, hydrogens last, machine-learned potential, ±0.1 kcal/mol)

### O=C(O)c1cccc(/C=C/C2CC2)c1

{"conformer": "1", "shape": "O1-C2-O3-H15 0°; O1-C2-C4-C5 180°; C7-C8-C9-C10 169°; C9-C10-C11-C12 -18°", "relative_energy_kcal_per_mol": 0.00}
{"conformer": "2", "shape": "O1-C2-O3-H15 0°; O1-C2-C4-C5 -179°; C7-C8-C9-C10 -16°; C9-C10-C11-C12 -20°", "relative_energy_kcal_per_mol": 0.05}
{"conformer": "3", "shape": "O1-C2-O3-H15 0°; O1-C2-C4-C5 0°; C7-C8-C9-C10 169°; C9-C10-C11-C12 -18°", "relative_energy_kcal_per_mol": 0.07}
{"conformer": "4", "shape": "O1-C2-O3-H15 0°; O1-C2-C4-C5 0°; C7-C8-C9-C10 -12°; C9-C10-C11-C12 -89°", "relative_energy_kcal_per_mol": 0.11}
{"conformer": "5", "shape": "O1-C2-O3-H15 0°; O1-C2-C4-C5 -1°; C7-C8-C9-C10 166°; C9-C10-C11-C12 87°", "relative_energy_kcal_per_mol": 0.22}

### O=C(O)c1cccc(/C=C\C2CC2)c1

{"conformer": "1", "shape": "O1-C2-O3-H15 0°; O1-C2-C4-C5 178°; C7-C8-C9-C10 -147°; C9-C10-C11-C12 -128°", "relative_energy_kcal_per_mol": 0.00}
{"conformer": "2", "shape": "O1-C2-O3-H15 0°; O1-C2-C4-C5 -1°; C7-C8-C9-C10 -146°; C9-C10-C11-C12 -129°", "relative_energy_kcal_per_mol": 0.10}
{"conformer": "3", "shape": "O1-C2-O3-H15 0°; O1-C2-C4-C5 179°; C7-C8-C9-C10 37°; C9-C10-C11-C12 159°", "relative_energy_kcal_per_mol": 0.26}
{"conformer": "4", "shape": "O1-C2-O3-H15 0°; O1-C2-C4-C5 0°; C7-C8-C9-C10 37°; C9-C10-C11-C12 160°", "relative_energy_kcal_per_mol": 0.27}
{"conformer": "5", "shape": "O1-C2-O3-H15 0°; O1-C2-C4-C5 180°; C7-C8-C9-C10 -35°; C9-C10-C11-C12 -115°", "relative_energy_kcal_per_mol": 1.73}

### O=C(O)c1cccc(/C=C/[C@H]2CO2)c1

{"conformer": "1", "shape": "O1-C2-O3-H15 0°; O1-C2-C4-C5 179°; C7-C8-C9-C10 169°; C9-C10-C11-C12 -70°", "relative_energy_kcal_per_mol": 0.00}
{"conformer": "2", "shape": "O1-C2-O3-H15 0°; O1-C2-C4-C5 -179°; C7-C8-C9-C10 -175°; C9-C10-C11-C12 -69°", "relative_energy_kcal_per_mol": 0.04}
{"conformer": "3", "shape": "O1-C2-O3-H15 0°; O1-C2-C4-C5 0°; C7-C8-C9-C10 -173°; C9-C10-C11-C12 -69°", "relative_energy_kcal_per_mol": 0.18}
{"conformer": "4", "shape": "O1-C2-O3-H15 0°; O1-C2-C4-C5 179°; C7-C8-C9-C10 9°; C9-C10-C11-C12 -68°", "relative_energy_kcal_per_mol": 0.35}

### O=C(O)c1cccc(/C=C/Cc2ccccc2)c1

{"conformer": "1", "shape": "O1-C2-O3-H19 0°; O1-C2-C4-C5 -179°; C7-C8-C9-C10 169°; C9-C10-C11-C12 0°; C10-C11-C12-C13 -88°", "relative_energy_kcal_per_mol": 0.00}
{"conformer": "2", "shape": "O1-C2-O3-H19 0°; O1-C2-C4-C5 -1°; C7-C8-C9-C10 19°; C9-C10-C11-C12 3°; C10-C11-C12-C13 -90°", "relative_energy_kcal_per_mol": 0.24}
{"conformer": "3", "shape": "O1-C2-O3-H19 0°; O1-C2-C4-C5 178°; C7-C8-C9-C10 -12°; C9-C10-C11-C12 119°; C10-C11-C12-C13 117°", "relative_energy_kcal_per_mol": 0.27}
{"conformer": "4", "shape": "O1-C2-O3-H19 0°; O1-C2-C4-C5 179°; C7-C8-C9-C10 -21°; C9-C10-C11-C12 -123°; C10-C11-C12-C13 -114°", "relative_energy_kcal_per_mol": 0.30}
{"conformer": "5", "shape": "O1-C2-O3-H19 0°; O1-C2-C4-C5 0°; C7-C8-C9-C10 2°; C9-C10-C11-C12 -121°; C10-C11-C12-C13 75°", "relative_energy_kcal_per_mol": 0.41}

### O=C(O)c1cccc(/C=C\Cc2ccccc2)c1

{"conformer": "1", "shape": "O1-C2-O3-H19 0°; O1-C2-C4-C5 0°; C7-C8-C9-C10 -143°; C9-C10-C11-C12 -105°; C10-C11-C12-C13 20°", "relative_energy_kcal_per_mol": 0.00}
{"conformer": "2", "shape": "O1-C2-O3-H19 0°; O1-C2-C4-C5 -179°; C7-C8-C9-C10 -36°; C9-C10-C11-C12 103°; C10-C11-C12-C13 162°", "relative_energy_kcal_per_mol": 0.09}
{"conformer": "3", "shape": "O1-C2-O3-H19 0°; O1-C2-C4-C5 -180°; C7-C8-C9-C10 -140°; C9-C10-C11-C12 130°; C10-C11-C12-C13 -71°", "relative_energy_kcal_per_mol": 0.44}
{"conformer": "4", "shape": "O1-C2-O3-H19 0°; O1-C2-C4-C5 -180°; C7-C8-C9-C10 -41°; C9-C10-C11-C12 -133°; C10-C11-C12-C13 -108°", "relative_energy_kcal_per_mol": 0.61}
{"conformer": "5", "shape": "O1-C2-O3-H19 0°; O1-C2-C4-C5 180°; C7-C8-C9-C10 -47°; C9-C10-C11-C12 -122°; C10-C11-C12-C13 -117°", "relative_energy_kcal_per_mol": 0.66}

### O=C(O)c1cccc(/C=C/S)c1

{"conformer": "1", "shape": "O1-C2-O3-H13 0°; O1-C2-C4-C5 -179°; C7-C8-C9-C10 -170°; C9-C10-S11-H19 0°", "relative_energy_kcal_per_mol": 0.00}
{"conformer": "2", "shape": "O1-C2-O3-H13 0°; O1-C2-C4-C5 -178°; C7-C8-C9-C10 -10°; C9-C10-S11-H19 -1°", "relative_energy_kcal_per_mol": 0.05}
{"conformer": "3", "shape": "O1-C2-O3-H13 0°; O1-C2-C4-C5 179°; C7-C8-C9-C10 166°; C9-C10-S11-H19 158°", "relative_energy_kcal_per_mol": 0.09}
{"conformer": "4", "shape": "O1-C2-O3-H13 0°; O1-C2-C4-C5 2°; C7-C8-C9-C10 -167°; C9-C10-S11-H19 1°", "relative_energy_kcal_per_mol": 0.11}
{"conformer": "5", "shape": "O1-C2-O3-H13 0°; O1-C2-C4-C5 -1°; C7-C8-C9-C10 15°; C9-C10-S11-H19 2°", "relative_energy_kcal_per_mol": 0.16}